Electron affinities of radicals, computed (gas phase, 298.15 K, ±2 kJ/mol):

| radical | anion | electron affinity (kJ/mol) |
| --- | --- | --- |
| O=C([CH]c1ccccc1)C[N+](=O)[O-] | O=C([CH-]c1ccccc1)C[N+](=O)[O-] | 257 |